## Geometry (computed, isolated molecules, Å, at the energy minimum)

23
C10H11NO
H 0.0377 -0.6722 -1.6205
H 2.6173 0.0711 1.7318
H 1.0571 -1.0744 2.8251
C -1.3702 -0.1380 0.5513
H -2.3706 2.5077 -1.1021
C 3.4983 -0.0768 -0.2112
C -2.4878 1.5243 -0.6708
H 4.5025 0.1072 0.1479
C -0.0140 -0.4227 1.1199
C 1.0062 -0.5100 -1.1704
C 1.1467 -0.3463 0.2072
C 0.1063 -0.7861 2.4013
H -3.7706 -0.1470 -0.3566
H 2.0336 -0.5938 -3.0511
C -3.6226 0.8316 -0.7835
C 2.1327 -0.4614 -1.9816
C 2.4375 -0.1096 0.6819
H -1.6365 -0.8787 -0.2105
O -1.3506 1.1519 -0.0382
N 3.3707 -0.2518 -1.5298
H -0.7583 -0.8224 3.0487
H -2.1258 -0.1797 1.3386
H -4.4397 1.2770 -1.3273
SMILES: C=COCC(=C)c1ccncc1

20
C6H13B
C 0.3185 0.8171 0.4781
H 0.1830 1.8682 0.1882
H -0.6025 -1.2744 -1.3588
H -2.2103 -0.2441 2.0935
C -2.2305 0.5446 1.3299
H 1.5843 1.7196 -1.7653
H 2.7395 -1.5107 -0.4072
H -3.2378 0.5341 0.9131
H -2.0626 1.4849 1.8545
H -2.2438 -1.4809 -0.6874
H 2.7471 0.2947 -1.9569
H -1.8622 -0.1061 -1.6919
B -1.1129 0.1728 0.2943
H 1.1526 -1.8258 0.3110
C -1.4544 -0.7636 -0.9127
C 1.9530 0.7711 -1.3982
C 1.9619 -1.0964 0.2305
H 2.3699 -0.9660 1.2347
C 1.4483 0.2105 -0.2965
H 0.5591 0.8506 1.5471
SMILES: C=C(C)CB(C)C

16
C4H9BO2
O -2.4339 1.2696 0.3268
H 2.2955 0.4938 -1.4073
H -0.4986 -0.2031 1.9425
O -2.4170 -0.7162 -0.7051
H -0.2530 1.6623 -1.0389
H -3.2866 -0.7284 -0.2863
H -0.3827 0.1114 -1.8615
B 0.6515 0.0013 0.0561
H -0.1832 -1.6947 1.1020
H 1.1145 -0.9472 2.0336
H 2.5717 0.9541 0.2708
C -0.4716 0.6033 -0.8902
C 2.1444 0.1784 -0.3763
H 2.7354 -0.7178 -0.1816
C -1.8572 0.4692 -0.3645
C 0.2708 -0.7358 1.3798
SMILES: CB(C)CC(=O)O

16
C4H9BF2
B -0.5339 -0.0357 0.2650
H -1.6573 1.6524 1.2486
H -1.4735 -2.0694 0.1425
H 1.1489 1.1014 1.0091
C 1.8553 0.2368 -0.7831
H -2.3571 0.0417 1.5399
C -0.5196 -1.5749 -0.0297
C -1.8166 0.6622 0.8246
H -0.1953 -1.7789 -1.0523
H -2.4948 0.7838 -0.0298
F 2.9254 1.0779 -0.8706
H 0.2250 -2.0582 0.6129
C 0.7507 0.8500 0.0186
F 1.4362 0.0159 -2.0645
H 2.2216 -0.7122 -0.3933
H 0.4851 1.8072 -0.4378
SMILES: CB(C)CC(F)F

20
C5H13BO
H -0.1345 -1.8095 -1.7587
H -0.8848 1.4860 1.4910
C 1.8179 0.6935 0.0356
H -1.4394 -0.7449 2.3854
H 1.6275 1.3846 0.8636
H -0.6412 1.8416 -0.9081
H 2.6095 0.0040 0.3449
H -1.9716 -1.2735 0.7779
H -2.4924 1.1355 0.8640
C -1.4478 0.8229 0.8299
C -0.8405 0.8210 -0.5759
C -1.3054 -0.6023 1.3150
C 0.7338 -1.1579 -1.6331
H 0.8904 -0.6600 -2.5948
O 0.0338 -1.0310 0.9456
H 2.2416 1.2950 -0.7729
B 0.5122 -0.0575 -0.5064
H 0.6482 -0.7485 1.6295
H 1.6059 -1.7907 -1.4567
H -1.5632 0.3917 -1.2759
SMILES: CB(C)CCCO